Isomers (computed, gas phase, 298.15 K)

C8H10N4S (±0.2 kcal/mol):

isomer: ΔH relative to the lowest isomer listed (kcal/mol)
C(=C\[C@@H]1NCCS1)/c1cncnn1: 0.0
C(=C/[C@@H]1NCCS1)/c1cncnn1: 1.7

C10H10N4O5S2 (±0.9 kcal/mol):

CS(=O)(=O)c1cccc(Oc2nncnc2S(N)(=O)=O)c1: 9.3
CCOc1cccc(N(C(=O)O)S(=O)(=O)c2nnns2)c1: 0.0

C6H12N4O (±0.5 kcal/mol):

CCC[C@@H](CO)c1nnn[nH]1: 32.1
CN(C)c1cn(CCO)nn1: 41.7
N#CC[C@@H](N)C(=O)NCCN: 0.0

C14H21N3O2S (±0.3 kcal/mol):

O=S(=O)(Nc1cnccn1)[C@@H]1CC[C@H]2CCCC[C@H]2C1: 2.5
O=S(=O)(Nc1cnccn1)[C@@H]1CC[C@@H]2CCCC[C@H]2C1: 6.2
O=S(=O)(Nc1cnccn1)[C@@H]1CC[C@H]2CCCC[C@@H]2C1: 0.0
O=S(=O)(Nc1cnccn1)[C@@H]1CC[C@@H]2CCCC[C@@H]2C1: 8.0

C13H19ClF3NOS2 (±0.3 kcal/mol):

FC(F)N1[C@@H](Cl)C[C@H]2O[C@@H](F)C[C@@H]2[C@@H]1S[C@@H]1CCCSC1: 5.1
FC(F)N1[C@@H](Cl)C[C@@H]2O[C@@H](F)C[C@@H]2[C@@H]1S[C@H]1CCCSC1: 1.6
FC(F)N1[C@@H](Cl)C[C@H]2O[C@@H](F)C[C@H]2[C@@H]1S[C@H]1CCCSC1: 0.0
FC(F)N1[C@@H](Cl)C[C@H]2O[C@@H](F)C[C@H]2[C@@H]1S[C@@H]1CCCSC1: 3.5

C10H12N8O3 (±0.3 kcal/mol):

O/N=C\[C@@H]1CCOc2c(NCc3nnc[nH]3)nnnc2O1: 0.0
O/N=C/[C@@H]1CCOc2c(NCc3nnc[nH]3)nnnc2O1: 0.2

C9H10O3 (±0.5 kcal/mol):

CC(=O)Oc1ccccc1CO: 0.0
O=C(CO)COc1ccccc1: 20.4
O/C=C\[C@@H](O)Oc1ccccc1: 22.3
C=C[C@@H](OC(C)=O)c1ccco1: 27.6
COc1cccc(C(=O)CO)c1: 16.3
CC#CCC(=O)/C=C/OC(C)=O: 48.5

C7H14N5P (±0.2 kcal/mol):

C=C[C@@H](N(C)C)[P@](C)n1ncnn1: 0.0
C=C[C@@H](N(C)C)[P@@](C)n1ncnn1: 0.8